## Calculated bond lengths and angles (isolated molecules, atoms numbered as in the SMILES, hydrogens last)

### O=S(=O)(Nc1cncnn1)C1CCCCC1

{"bond": "O1=S2", "length_angstrom": 1.424}
{"bond": "S2=O3", "length_angstrom": 1.427}
{"bond": "S2-N4", "length_angstrom": 1.661}
{"bond": "N4-C5", "length_angstrom": 1.399}
{"bond": "C5:C6", "length_angstrom": 1.407}
{"bond": "C6:N7", "length_angstrom": 1.317}
{"bond": "N7:C8", "length_angstrom": 1.343}
{"bond": "C8:N9", "length_angstrom": 1.323}
{"bond": "N9:N10", "length_angstrom": 1.334}
{"bond": "S2-C11", "length_angstrom": 1.782}
{"bond": "C11-C12", "length_angstrom": 1.526}
{"bond": "C12-C13", "length_angstrom": 1.527}
{"bond": "C13-C14", "length_angstrom": 1.524}
{"bond": "C14-C15", "length_angstrom": 1.524}
{"bond": "C15-C16", "length_angstrom": 1.526}
{"bond": "N10:C5", "length_angstrom": 1.325}
{"bond": "C16-C11", "length_angstrom": 1.529}

{"angle": "O1-S2-O3", "value_degrees": 121.7}
{"angle": "O1-S2-N4", "value_degrees": 104.6}
{"angle": "O1-S2-C11", "value_degrees": 109.4}
{"angle": "O3-S2-N4", "value_degrees": 106.9}
{"angle": "O3-S2-C11", "value_degrees": 107.8}
{"angle": "N4-S2-C11", "value_degrees": 105.2}
{"angle": "S2-N4-C5", "value_degrees": 122.2}
{"angle": "N4-C5-C6", "value_degrees": 123.1}
{"angle": "N4-C5-N10", "value_degrees": 115.1}
{"angle": "C6-C5-N10", "value_degrees": 121.7}
{"angle": "C5-C6-N7", "value_degrees": 119.5}
{"angle": "C6-N7-C8", "value_degrees": 115.5}
{"angle": "N7-C8-N9", "value_degrees": 126.7}
{"angle": "C8-N9-N10", "value_degrees": 117.9}

### Fc1cccc2ncsc12

{"bond": "F1-C2", "length_angstrom": 1.340}
{"bond": "C2:C3", "length_angstrom": 1.375}
{"bond": "C3:C4", "length_angstrom": 1.404}
{"bond": "C4:C5", "length_angstrom": 1.382}
{"bond": "C5:C6", "length_angstrom": 1.398}
{"bond": "C6:N7", "length_angstrom": 1.386}
{"bond": "N7:C8", "length_angstrom": 1.291}
{"bond": "C8:S9", "length_angstrom": 1.740}
{"bond": "S9:C10", "length_angstrom": 1.722}
{"bond": "C10:C2", "length_angstrom": 1.389}
{"bond": "C10:C6", "length_angstrom": 1.405}

{"angle": "F1-C2-C3", "value_degrees": 120.5}
{"angle": "F1-C2-C10", "value_degrees": 119.1}
{"angle": "C3-C2-C10", "value_degrees": 120.5}
{"angle": "C2-C3-C4", "value_degrees": 119.4}
{"angle": "C3-C4-C5", "value_degrees": 121.5}
{"angle": "C4-C5-C6", "value_degrees": 118.6}
{"angle": "C5-C6-N7", "value_degrees": 125.3}
{"angle": "C5-C6-C10", "value_degrees": 120.3}
{"angle": "N7-C6-C10", "value_degrees": 114.4}
{"angle": "C6-N7-C8", "value_degrees": 109.8}
{"angle": "N7-C8-S9", "value_degrees": 117.4}
{"angle": "C8-S9-C10", "value_degrees": 88.1}
{"angle": "S9-C10-C2", "value_degrees": 129.9}
{"angle": "S9-C10-C6", "value_degrees": 110.3}

### NCN1CCN(CO)CC1

{"bond": "N1-C2", "length_angstrom": 1.442}
{"bond": "C2-N3", "length_angstrom": 1.461}
{"bond": "N3-C4", "length_angstrom": 1.455}
{"bond": "C4-C5", "length_angstrom": 1.515}
{"bond": "C5-N6", "length_angstrom": 1.456}
{"bond": "N6-C7", "length_angstrom": 1.443}
{"bond": "C7-O8", "length_angstrom": 1.405}
{"bond": "N6-C9", "length_angstrom": 1.458}
{"bond": "C9-C10", "length_angstrom": 1.514}
{"bond": "C10-N3", "length_angstrom": 1.456}

{"angle": "N1-C2-N3", "value_degrees": 115.3}
{"angle": "C2-N3-C4", "value_degrees": 110.2}
{"angle": "C2-N3-C10", "value_degrees": 111.8}
{"angle": "C4-N3-C10", "value_degrees": 109.4}
{"angle": "N3-C4-C5", "value_degrees": 110.4}
{"angle": "C4-C5-N6", "value_degrees": 109.7}
{"angle": "C5-N6-C7", "value_degrees": 111.7}
{"angle": "C5-N6-C9", "value_degrees": 109.8}
{"angle": "C7-N6-C9", "value_degrees": 111.6}
{"angle": "N6-C7-O8", "value_degrees": 111.3}
{"angle": "N6-C9-C10", "value_degrees": 110.1}
{"angle": "C9-C10-N3", "value_degrees": 110.4}

### N#Cc1ccc2nnccc2c1CN[C@H]1C[C@H]2NCO[C@H]2S1

{"bond": "N1#C2", "length_angstrom": 1.159}
{"bond": "C2-C3", "length_angstrom": 1.436}
{"bond": "C3:C4", "length_angstrom": 1.423}
{"bond": "C4:C5", "length_angstrom": 1.363}
{"bond": "C5:C6", "length_angstrom": 1.417}
{"bond": "C6:N7", "length_angstrom": 1.364}
{"bond": "N7:N8", "length_angstrom": 1.300}
{"bond": "N8:C9", "length_angstrom": 1.359}
{"bond": "C9:C10", "length_angstrom": 1.370}
{"bond": "C10:C11", "length_angstrom": 1.406}
{"bond": "C11:C12", "length_angstrom": 1.426}
{"bond": "C12-C13", "length_angstrom": 1.511}
{"bond": "C13-N14", "length_angstrom": 1.458}
{"bond": "N14-C15", "length_angstrom": 1.437}
{"bond": "C15-C16", "length_angstrom": 1.517}
{"bond": "C16-C17", "length_angstrom": 1.521}
{"bond": "C17-N18", "length_angstrom": 1.466}
{"bond": "N18-C19", "length_angstrom": 1.443}
{"bond": "C19-O20", "length_angstrom": 1.429}
{"bond": "O20-C21", "length_angstrom": 1.408}
{"bond": "C21-S22", "length_angstrom": 1.824}
{"bond": "C12:C3", "length_angstrom": 1.380}
{"bond": "S22-C15", "length_angstrom": 1.858}
{"bond": "C11:C6", "length_angstrom": 1.412}
{"bond": "C21-C17", "length_angstrom": 1.564}

{"angle": "N1-C2-C3", "value_degrees": 179.4}
{"angle": "C2-C3-C4", "value_degrees": 117.9}
{"angle": "C2-C3-C12", "value_degrees": 119.8}
{"angle": "C4-C3-C12", "value_degrees": 122.3}
{"angle": "C3-C4-C5", "value_degrees": 120.0}
{"angle": "C4-C5-C6", "value_degrees": 119.6}
{"angle": "C5-C6-N7", "value_degrees": 116.5}
{"angle": "C5-C6-C11", "value_degrees": 120.3}
{"angle": "N7-C6-C11", "value_degrees": 123.2}
{"angle": "C6-N7-N8", "value_degrees": 120.0}
{"angle": "N7-N8-C9", "value_degrees": 119.6}
{"angle": "N8-C9-C10", "value_degrees": 123.9}
{"angle": "C9-C10-C11", "value_degrees": 117.9}
{"angle": "C10-C11-C12", "value_degrees": 124.5}

### N#Cc1ccc2nnccc2c1CN[C@H]1C[C@@H]2NCO[C@H]2S1

{"bond": "N1#C2", "length_angstrom": 1.159}
{"bond": "C2-C3", "length_angstrom": 1.436}
{"bond": "C3:C4", "length_angstrom": 1.424}
{"bond": "C4:C5", "length_angstrom": 1.362}
{"bond": "C5:C6", "length_angstrom": 1.418}
{"bond": "C6:N7", "length_angstrom": 1.364}
{"bond": "N7:N8", "length_angstrom": 1.300}
{"bond": "N8:C9", "length_angstrom": 1.358}
{"bond": "C9:C10", "length_angstrom": 1.371}
{"bond": "C10:C11", "length_angstrom": 1.405}
{"bond": "C11:C12", "length_angstrom": 1.427}
{"bond": "C12-C13", "length_angstrom": 1.512}
{"bond": "C13-N14", "length_angstrom": 1.460}
{"bond": "N14-C15", "length_angstrom": 1.440}
{"bond": "C15-C16", "length_angstrom": 1.552}
{"bond": "C16-C17", "length_angstrom": 1.503}
{"bond": "C17-N18", "length_angstrom": 1.455}
{"bond": "N18-C19", "length_angstrom": 1.460}
{"bond": "C19-O20", "length_angstrom": 1.465}
{"bond": "O20-C21", "length_angstrom": 1.403}
{"bond": "C21-S22", "length_angstrom": 1.808}
{"bond": "C12:C3", "length_angstrom": 1.380}
{"bond": "S22-C15", "length_angstrom": 1.904}
{"bond": "C11:C6", "length_angstrom": 1.412}
{"bond": "C21-C17", "length_angstrom": 1.507}

{"angle": "N1-C2-C3", "value_degrees": 179.5}
{"angle": "C2-C3-C4", "value_degrees": 117.9}
{"angle": "C2-C3-C12", "value_degrees": 119.8}
{"angle": "C4-C3-C12", "value_degrees": 122.3}
{"angle": "C3-C4-C5", "value_degrees": 120.0}
{"angle": "C4-C5-C6", "value_degrees": 119.6}
{"angle": "C5-C6-N7", "value_degrees": 116.5}
{"angle": "C5-C6-C11", "value_degrees": 120.3}
{"angle": "N7-C6-C11", "value_degrees": 123.2}
{"angle": "C6-N7-N8", "value_degrees": 120.0}
{"angle": "N7-N8-C9", "value_degrees": 119.6}
{"angle": "N8-C9-C10", "value_degrees": 123.9}
{"angle": "C9-C10-C11", "value_degrees": 117.9}
{"angle": "C10-C11-C12", "value_degrees": 124.5}

### NC[C@@]12NCC[C@H]1CCN2

{"bond": "N1-C2", "length_angstrom": 1.460}
{"bond": "C2-C3", "length_angstrom": 1.535}
{"bond": "C3-N4", "length_angstrom": 1.466}
{"bond": "N4-C5", "length_angstrom": 1.495}
{"bond": "C5-C6", "length_angstrom": 1.569}
{"bond": "C6-C7", "length_angstrom": 1.515}
{"bond": "C7-C8", "length_angstrom": 1.515}
{"bond": "C8-C9", "length_angstrom": 1.560}
{"bond": "C9-N10", "length_angstrom": 1.495}
{"bond": "C7-C3", "length_angstrom": 1.517}
{"bond": "N10-C3", "length_angstrom": 1.446}

{"angle": "N1-C2-C3", "value_degrees": 107.1}
{"angle": "C2-C3-N4", "value_degrees": 106.7}
{"angle": "C2-C3-C7", "value_degrees": 115.5}
{"angle": "C2-C3-N10", "value_degrees": 111.4}
{"angle": "N4-C3-C7", "value_degrees": 103.6}
{"angle": "N4-C3-N10", "value_degrees": 118.3}
{"angle": "C7-C3-N10", "value_degrees": 101.4}
{"angle": "C3-N4-C5", "value_degrees": 103.2}
{"angle": "N4-C5-C6", "value_degrees": 108.7}
{"angle": "C5-C6-C7", "value_degrees": 100.3}
{"angle": "C6-C7-C8", "value_degrees": 132.0}
{"angle": "C6-C7-C3", "value_degrees": 102.5}
{"angle": "C8-C7-C3", "value_degrees": 102.5}
{"angle": "C7-C8-C9", "value_degrees": 100.0}